Tautomeric equilibria, calculated (gas phase, 298.15 K, ±0.6 kcal/mol)

tautomer A                          tautomer B                          ΔH (A to B) (kcal/mol)  ΔG (A to B) (kcal/mol)
CS(=O)(=O)C1CCC(=O)C(C(=O)O)C1      CS(=O)(=O)C1CC=C(O)C(C(=O)O)C1      8.1                     8.5
CS(=O)(=O)C1CCC(=O)C(C(=O)O)C1      CS(=O)(=O)C1CCC(O)=C(C(=O)O)C1      -4.1                    -3.4
CS(=O)(=O)C1CCC(=O)C(C(=O)O)C1      CS(=O)(=O)C1CC=C(O)C(=C(O)O)C1      23.9                    24.0
CS(=O)(=O)C1CCC(=O)C(C(N)=O)C1      CS(=O)(=O)C1CC=C(O)C(C(N)=O)C1      7.9                     8.3
CS(=O)(=O)C1CCC(=O)C(C(N)=O)C1      CS(=O)(=O)C1CC=C(O)C(C(=N)O)C1      21.3                    22.0
CS(=O)(=O)C1CCC(=O)C(C(N)=O)C1      CS(=O)(=O)C1CCC(O)=C(C(N)=O)C1      -1.0                    -0.3
CS(=O)(=O)C1CCC(=O)C(C(N)=O)C1      CS(=O)(=O)C1CC=C(O)C(=C(N)O)C1      26.1                    26.3
CS(=O)(=O)C1CCC(=O)C(C=O)C1         CS(=O)(=O)C1CCC(=O)C(=CO)C1         -2.9                    -2.2
CS(=O)(=O)C1CCC(=O)C(C=O)C1         CS(=O)(=O)C1CC=C(O)C(C=O)C1         7.3                     7.4
CS(=O)(=O)C1CCC(=O)C(C=O)C1         CS(=O)(=O)C1CCC(O)=C(C=O)C1         -4.0                    -3.2
CS(=O)(=O)C1CCC(=O)C(C=O)C1         CS(=O)(=O)C1CC=C(O)C(=CO)C1         10.1                    10.7
CS(=O)(=O)C1CCC(=O)C(CN)C1          CS(=O)(=O)C1CC=C(O)C(CN)C1          7.2                     7.5
CS(=O)(=O)C1CCC(=O)C(CN)C1          CS(=O)(=O)C1CCC(O)=C(CN)C1          5.4                     5.4
CS(=O)(=O)C1CCC(=O)C(Cl)C1          CS(=O)(=O)C1CC=C(O)C(Cl)C1          7.3                     7.3
CS(=O)(=O)C1CCC(=O)C(Cl)C1          CS(=O)(=O)C1CCC(O)=C(Cl)C1          4.5                     4.6
CS(=O)(=O)C1CCC(=O)C(O)C1           CS(=O)(=O)C1CC=C(O)C(O)C1           10.2                    9.9
CS(=O)(=O)C1CCC(=O)C(O)C1           CS(=O)(=O)C1CCC(O)=C(O)C1           8.0                     7.5
CS(=O)(=O)C1CCC(=O)C(O)C1           CS(=O)(=O)C1C=C(O)C(O)CC1           9.9                     9.7
CS(=O)(=O)C1CCC(=O)C(O)C1           CS(=O)(=O)C1CCC(O)C(=O)C1           -0.1                    -0.1
CS(=O)(=O)C1CCC(=O)C(S(C)(=O)=O)C1  CS(=O)(=O)C1=C(O)CCC(S(C)(=O)=O)C1  2.5                     2.7
CS(=O)(=O)C1CCC(=O)C(S(C)(=O)=O)C1  CS(=O)(=O)C1CC=C(O)C(S(C)(=O)=O)C1  7.9                     8.2
CS(=O)(=O)C1CCC(=O)C(S)C1           CS(=O)(=O)C1CCC(O)=C(S)C1           3.0                     2.8
CS(=O)(=O)C1CCC(=O)C(S)C1           CS(=O)(=O)C1C=C(S)C(O)CC1           9.7                     9.5
CS(=O)(=O)C1CCC(=O)C(S)C1           CS(=O)(=O)C1CCC(O)C(=S)C1           7.4                     7.5
CS(=O)(=O)C1CCC(=O)C(S)C1           CS(=O)(=O)C1CC=C(O)C(S)C1           7.2                     7.2